Reaction enthalpies from bond strengths, computed (isolated molecules, 298.15 K, bond dissociation enthalpies in kJ/mol, ±3 kJ/mol)

C#CCCC(=O)Cc1ccc(OC)cc1 + BrBr (bromine) → COc1ccc(CBr)cc1 + C#CCCC(=O)Br
Broken: C-C in C#CCCC(=O)Cc1ccc(OC)cc1 300.9, Br-Br in BrBr (bromine) 192.5
Formed: C-Br in COc1ccc(CBr)cc1 245.0, C-Br in C#CCCC(=O)Br 290.5
ΔH = 493.4 - 535.5 = -42.1 kJ/mol